## Enthalpies of isomers, calculated (isolated molecules, 298.15 K)

### C5H4BrNS (±1.5 kJ/mol)

{"isomer": "Sc1cc(Br)ccn1", "relative_enthalpy_kj_per_mol": 0}
{"isomer": "Sc1ncccc1Br", "relative_enthalpy_kj_per_mol": 2}
{"isomer": "Sc1ccnc(Br)c1", "relative_enthalpy_kj_per_mol": 3}
{"isomer": "Sc1cccnc1Br", "relative_enthalpy_kj_per_mol": 7}
{"isomer": "Sc1ccc(Br)nc1", "relative_enthalpy_kj_per_mol": 9}
{"isomer": "C=Cc1nc(Br)cs1", "relative_enthalpy_kj_per_mol": 55}
{"isomer": "C=Cc1csc(Br)n1", "relative_enthalpy_kj_per_mol": 58}

### C7H12O2 (±0.8 kJ/mol)

{"isomer": "C1C[C@@H]2OCC[C@@H]2CO1", "relative_enthalpy_kj_per_mol": 0}
{"isomer": "C1C[C@@H]2OCC[C@H]2CO1", "relative_enthalpy_kj_per_mol": 14}

### C10H10ClN (±2 kJ/mol)

{"isomer": "Nc1ccc(/C=C/C=C\\Cl)cc1", "relative_enthalpy_kj_per_mol": 0}
{"isomer": "Nc1ccc(C=C=CCCl)cc1", "relative_enthalpy_kj_per_mol": 66}

### C15H21NO3S3 (±1.3 kJ/mol)

{"isomer": "CCO[C@@]12CSC[C@@H]1CC[C@H]2Sc1ccc(S(C)(=O)=O)cn1", "relative_enthalpy_kj_per_mol": 0}
{"isomer": "CCO[C@@]12CSC[C@@H]1CC[C@@H]2Sc1ccc(S(C)(=O)=O)cn1", "relative_enthalpy_kj_per_mol": 4}
{"isomer": "CCO[C@@]12CSC[C@H]1CC[C@@H]2Sc1ccc(S(C)(=O)=O)cn1", "relative_enthalpy_kj_per_mol": 10}
{"isomer": "CCO[C@@]12CSC[C@H]1CC[C@H]2Sc1ccc(S(C)(=O)=O)cn1", "relative_enthalpy_kj_per_mol": 15}

### C11H20OS (±1 kJ/mol)

{"isomer": "CO[C@@H]1CCS[C@H]2CCCC[C@@H]2C1", "relative_enthalpy_kj_per_mol": 0}
{"isomer": "CO[C@@H]1CCS[C@@H]2CCCC[C@H]2C1", "relative_enthalpy_kj_per_mol": 4}
{"isomer": "CO[C@@H]1CCS[C@@H]2CCCC[C@@H]2C1", "relative_enthalpy_kj_per_mol": 4}
{"isomer": "CO[C@@H]1CCS[C@H]2CCCC[C@H]2C1", "relative_enthalpy_kj_per_mol": 13}

### C8H13NO2 (±0.9 kJ/mol)

{"isomer": "CC(=O)[C@@H]1CCC(=O)[C@H](N)C1", "relative_enthalpy_kj_per_mol": 0}
{"isomer": "CC(=O)[C@@H]1CCC(=O)[C@@H](N)C1", "relative_enthalpy_kj_per_mol": 1}

### C7H14N2O2 (±0.9 kJ/mol)

{"isomer": "CC(=O)NC/C(O)=C/N(C)C", "relative_enthalpy_kj_per_mol": 0}
{"isomer": "CC(=O)NC/C(O)=C\\N(C)C", "relative_enthalpy_kj_per_mol": 4}

### C7H15N (±1.5 kJ/mol)

{"isomer": "C[C@@H]1CCC[C@H](N)C1", "relative_enthalpy_kj_per_mol": 0}
{"isomer": "NC1CCCCCC1", "relative_enthalpy_kj_per_mol": 36}
{"isomer": "C/N=C(\\C)CC(C)C", "relative_enthalpy_kj_per_mol": 69}
{"isomer": "CC[C@@H]1N[C@H]1C(C)C", "relative_enthalpy_kj_per_mol": 116}
{"isomer": "C[C@@H](CCN)C1CC1", "relative_enthalpy_kj_per_mol": 121}